Calculated acidities of NC(O)C(O)C=O (gas phase, 298.15 K, from a machine-learned potential, ±1.8 kJ/mol)

ion formed: atom | deprotonation enthalpy (kJ/mol)
- NC([O-])C(O)C=O: O | 1479.4
- NC(O)[C-](O)C=O: C | 1483.9
- NC(O)C([O-])C=O: O | 1487.4
- [NH-]C(O)C(O)C=O: N | 1528.8